Geometry (calculated, gas phase, Å, at the energy minimum):

14
C3H4F2N4O
H 0.530 -1.032 0.836
N 2.981 1.087 -0.829
O 2.358 2.254 -1.248
N 1.017 2.104 -1.131
C -0.427 0.226 -0.367
F -1.409 1.144 -0.273
H -1.666 -2.143 0.420
H -1.364 -1.746 2.124
C -1.505 -1.333 1.131
N 2.089 0.276 -0.480
F -0.760 -0.528 -1.474
N -0.337 -0.516 0.809
H -2.386 -0.697 1.148
C 0.878 0.904 -0.666
SMILES: CNC(F)(F)c1nnon1